**Calculated electron affinities of radicals (gas phase, 298.15 K, from a machine-learned potential, ±2 kJ/mol)**

{"radical": "[O]C(=O)n1ccnn1", "anion": "O=C([O-])n1ccnn1", "electron_affinity_kj_per_mol": 447}
{"radical": "[O]C(=O)n1cnc(O)n1", "anion": "O=C([O-])n1cnc(O)n1", "electron_affinity_kj_per_mol": 444}
{"radical": "[O]c1ncn(C(=O)O)n1", "anion": "O=C(O)n1cnc([O-])n1", "electron_affinity_kj_per_mol": 331}
{"radical": "[O]C(=O)n1cncn1", "anion": "O=C([O-])n1cncn1", "electron_affinity_kj_per_mol": 442}
{"radical": "[O]C(=O)n1nccn1", "anion": "O=C([O-])n1nccn1", "electron_affinity_kj_per_mol": 417}
{"radical": "[O]C(=O)n1nncc1CS(=O)(=O)c1ccccc1F", "anion": "O=C([O-])n1nncc1CS(=O)(=O)c1ccccc1F", "electron_affinity_kj_per_mol": 485}
{"radical": "O=C(O)n1nncc1[CH]S(=O)(=O)c1ccccc1F", "anion": "O=C(O)n1nncc1[CH-]S(=O)(=O)c1ccccc1F", "electron_affinity_kj_per_mol": 307}
{"radical": "[O]B(O)C(F)OC(=O)N(O)CSc1ccc(Cl)cc1", "anion": "O=C(OC(F)B([O-])O)N(O)CSc1ccc(Cl)cc1", "electron_affinity_kj_per_mol": 442}